## Calculated proton affinities of N#CCC(=O)C=CCF (isolated molecules, 298.15 K, ±2 kJ/mol)

ion formed: atom, proton affinity (kJ/mol)
- N#CCC(=[OH+])C=CCF: O, 805
- [NH+]#CCC(=O)C=CCF: N, 798